Proton affinities (computed, isolated molecules, 298.15 K, from a machine-learned potential, ±2 kJ/mol)

**C=Cc1cc(NC(C)=O)no1**

| ion formed | atom | proton affinity (kJ/mol) |
| --- | --- | --- |
| C=Cc1cc(NC(C)=O)[nH+]o1 | N | 916.5 |
| C=Cc1cc(NC(C)=[OH+])no1 | O | 897.8 |

**O=CC1CCN(S)CC1**

| ion formed | atom | proton affinity (kJ/mol) |
| --- | --- | --- |
| O=CC1CC[NH+](S)CC1 | N | 904.4 |
| O=CC1CCN([SH2+])CC1 | S | 802.1 |

**N#Cc1cccc2ccc(S)cc12**

| ion formed | atom | proton affinity (kJ/mol) |
| --- | --- | --- |
| [NH+]#Cc1cccc2ccc(S)cc12 | N | 826.7 |
| N#Cc1cccc2ccc([SH2+])cc12 | S | 777.2 |

**CC(C)(C)COC(=O)C(O)CO**

| ion formed | atom | proton affinity (kJ/mol) |
| --- | --- | --- |
| CC(C)(C)COC(=[OH+])C(O)CO | O | 859.6 |
| CC(C)(C)COC(=O)C([OH2+])CO | O | 826.8 |
| CC(C)(C)C[OH+]C(=O)C(O)CO | O | 794.4 |

**CC(=O)OCC(=O)N(C)CCO**

| ion formed | atom | proton affinity (kJ/mol) |
| --- | --- | --- |
| CC(=O)OCC(=[OH+])N(C)CCO | O | 935.6 |

**CN(C)c1nccc(C(N)=O)n1**

| ion formed | atom | proton affinity (kJ/mol) |
| --- | --- | --- |
| CN(C)c1nccc(C(N)=O)[nH+]1 | N | 946.4 |
| CN(C)c1nc(C(N)=O)cc[nH+]1 | N | 931.0 |
| CN(C)c1nccc(C(N)=[OH+])n1 | O | 905.1 |
| C[NH+](C)c1nccc(C(N)=O)n1 | N | 898.4 |

**NN=CC=CB(O)O**

| ion formed | atom | proton affinity (kJ/mol) |
| --- | --- | --- |
| N[NH+]=CC=CB(O)O | N | 902.6 |
| [NH3+]N=CC=CB(O)O | N | 872.9 |